Electron affinities of radicals, computed (gas phase, 298.15 K, ±0.5 kcal/mol):

radical: anion; electron affinity (kcal/mol)
- Nc1cscc1[S]: Nc1cscc1[S-]; 54.0
- [O]C(=O)c1ccsc1: O=C([O-])c1ccsc1; 84.0
- [O]C(=O)c1cscc1Br: O=C([O-])c1cscc1Br; 86.9
- [O]C(=O)c1cscc1C(=O)O: O=C([O-])c1cscc1C(=O)O; 111.2
- [O]C(=O)c1cscc1C(F)(F)F: O=C([O-])c1cscc1C(F)(F)F; 90.0
- [O]C(=O)c1cscc1C1CC1: O=C([O-])c1cscc1C1CC1; 83.9